Conformers of NCCOc1ccnnc1 (computed, gas phase, atoms numbered as in the SMILES, hydrogens last, from a machine-learned potential, ±0.4 kJ/mol)

conformer,shape,energy above the lowest (kJ/mol)
1,H11-N1-C2-C3 -177°; N1-C2-C3-O4 -66°; C2-C3-O4-C5 179°; C3-O4-C5-C6 -1°,0.0
2,H11-N1-C2-C3 -60°; N1-C2-C3-O4 -62°; C2-C3-O4-C5 178°; C3-O4-C5-C6 1°,1.7
3,H11-N1-C2-C3 56°; N1-C2-C3-O4 -62°; C2-C3-O4-C5 178°; C3-O4-C5-C6 -180°,3.7
4,H11-N1-C2-C3 -76°; N1-C2-C3-O4 178°; C2-C3-O4-C5 -179°; C3-O4-C5-C6 0°,4.7
5,H11-N1-C2-C3 60°; N1-C2-C3-O4 180°; C2-C3-O4-C5 180°; C3-O4-C5-C6 0°,6.0